**Computed reaction energies (gas phase, 298.15 K, from a machine-learned potential, ±3 kJ/mol)**

reaction,type,heat of reaction (kJ/mol)
CC(=O)NN1CCC(C#N)C1 + methane (C) → ethane (CC) + N#CC1CCN(NC=O)C1,exchange of groups with methane,39.4
CC(=O)NN1CCC(C#N)C1 + methane (C) → hydrogen cyanide (C#N) + CC(=O)NN1CCC(C)C1,exchange of groups with methane,39.5
CC(=O)NN1CCC(C#N)C1 + chlorine (ClCl) → CC(=O)NN1CC(C#N)CC1Cl + hydrogen chloride (Cl),chlorination of a saturated carbon,-137.6
CC(=O)NN1CCC(C#N)C1 + water (O) → acetic acid (CC(=O)O) + N#CC1CCN(N)C1,hydrolysis of the C(=O)-N bond,18.8
CC(=O)NN1CCC(C#N)C1 + chlorine (ClCl) → CC(=O)NN1CCC(C#N)C1Cl + hydrogen chloride (Cl),chlorination of a saturated carbon,-134.9
CC(=O)NN1CCC(C#N)C1 + water (O) → CC(=O)NN1CCC(C(N)=O)C1,addition of water to the C≡N bond,-78.2